Calculated conformers (gas phase, atoms numbered as in the SMILES, hydrogens last, ±0.4 kJ/mol)

C1CCC[C@]23CN[C@@H]2CCC[C@H]3CC1

conformer	shape	relative energy (kJ/mol)
1	differs in other angles	0.00
2	differs in other angles	11.40
3	differs in other angles	17.06

C1CCC[C@]23CSCN[C@H]2NC[C@H]3CC1

conformer	shape	relative energy (kJ/mol)
1	differs in other angles	0.00
2	differs in other angles	3.61
3	differs in other angles	6.71
4	differs in other angles	8.03
5	differs in other angles	18.53

C1CCC[C@]23CSCN[C@@H]2NC[C@@H]3CC1

conformer	shape	relative energy (kJ/mol)
1	C4 on C5 axial; C13 on C5 equatorial; N11 on C10 equatorial	0.00
2	C4 on C5 axial; C13 on C5 equatorial; N11 on C10 equatorial	16.16
3	C4 on C5 axial; C13 on C5 equatorial; N11 on C10 equatorial	19.75
4	C4 on C5 axial; C13 on C5 equatorial; N11 on C10 equatorial	23.26
5	C4 on C5 axial; C13 on C5 equatorial; N11 on C10 equatorial	27.64

C1CCC[C@]23OCS[C@H]2CNC[C@H]3CC1

conformer	shape	relative energy (kJ/mol)
1	C4 on C5 equatorial; O6 on C5 axial; S8 on C9 equatorial; C14 on C13 equatorial	0.00
2	C4 on C5 equatorial; O6 on C5 axial; S8 on C9 equatorial; C14 on C13 equatorial	4.14
3	differs in other angles	6.00
4	differs in other angles	9.18
5	C4 on C5 equatorial; O6 on C5 axial; S8 on C9 equatorial; C14 on C13 equatorial	21.03

C1CCC[C@]23OCS[C@@H]2CNC[C@@H]3CC1

conformer	shape	relative energy (kJ/mol)
1	C4 on C5 axial; O6 on C5 equatorial; S8 on C9 equatorial; C14 on C13 equatorial	0.00
2	C4 on C5 axial; O6 on C5 equatorial; S8 on C9 equatorial; C14 on C13 equatorial	4.05
3	differs in other angles	16.65
4	differs in other angles	21.67
5	C4 on C5 axial; O6 on C5 equatorial; S8 on C9 equatorial; C14 on C13 equatorial	25.16

C1CCC[C@]23SCS[C@@H]2CCC[C@H]3CC1

conformer	shape	relative energy (kJ/mol)
1	differs in other angles	0.00
2	differs in other angles	1.50
3	differs in other angles	7.57
4	differs in other angles	7.85